# Geometry, calculated (gas phase, Å, at the energy minimum)

## COc1ccc(-c2ccc(P(C)C)cc2)cc1, C15H17OP

Rotational constants (GHz): 1.796, 0.140, 0.135

34
COc1ccc(-c2ccc(P(C)C)cc2)cc1 C15H17OP
C -0.570 -4.294 4.796
O 0.238 -3.144 4.644
C 0.083 -2.431 3.498
C -0.796 -2.767 2.473
C -0.871 -1.958 1.340
C -0.086 -0.816 1.204
C -0.172 0.032 -0.002
C 0.971 0.640 -0.533
C 0.893 1.441 -1.663
C -0.327 1.659 -2.309
P -0.520 2.717 -3.791
C 0.209 4.286 -3.166
C 0.892 2.140 -4.817
C -1.465 1.047 -1.782
C -1.392 0.250 -0.645
C 0.792 -0.498 2.249
C 0.877 -1.289 3.380
H -1.631 -4.036 4.779
H -0.364 -5.029 4.016
H -0.315 -4.713 5.764
H -1.414 -3.649 2.533
H -1.541 -2.242 0.540
H 1.932 0.467 -0.067
H 1.800 1.893 -2.046
H 0.287 4.992 -3.992
H -0.449 4.715 -2.412
H 1.198 4.139 -2.731
H 0.961 2.774 -5.701
H 1.843 2.177 -4.285
H 0.708 1.119 -5.145
H -2.421 1.208 -2.264
H -2.294 -0.187 -0.239
H 1.398 0.395 2.183
H 1.546 -1.038 4.190

## CC(C)(C)C1C=C1, C7H12

Rotational constants (GHz): 3.987, 2.098, 1.992

19
CC(C)(C)C1C=C1 C7H12
C -0.308 -1.454 0.946
C 0.237 -0.270 0.148
C 1.526 -0.683 -0.559
C 0.519 0.892 1.090
C -0.793 0.110 -0.911
C -0.938 1.507 -1.444
C -1.891 1.105 -0.663
H 0.414 -1.784 1.696
H -1.231 -1.182 1.459
H -0.522 -2.299 0.289
H 1.346 -1.519 -1.237
H 1.928 0.146 -1.144
H 2.285 -0.991 0.161
H 0.909 1.755 0.549
H 1.255 0.597 1.839
H -0.387 1.209 1.609
H -1.003 -0.717 -1.591
H -0.519 2.278 -2.064
H -2.827 1.302 -0.174